**Calculated conformers of NC(=O)CC[SiH3] (isolated molecules, atoms numbered as in the SMILES, hydrogens last, machine-learned potential, ±0.4 kJ/mol)**

| conformer | shape | relative energy (kJ/mol) |
| --- | --- | --- |
| 1 | H7-N1-C2-O3 -176°; N1-C2-C4-C5 158°; C2-C4-C5-Si6 55° | 0.0 |
| 2 | H7-N1-C2-O3 -177°; N1-C2-C4-C5 165°; C2-C4-C5-Si6 176° | 2.4 |
| 3 | H7-N1-C2-O3 -2°; N1-C2-C4-C5 157°; C2-C4-C5-Si6 -72° | 3.4 |